**Torsional profiles of C#CC[C@@H]1CCC=C1C1CCC1, calculated (gas phase, the rest relaxed at each angle, atoms numbered as in the SMILES, hydrogens last, machine-learned potential, ±0.1 kcal/mol)**

{"c2_c3_c4_c5_angle_degrees": -120, "relative_energy_kcal_per_mol": 3.7}
{"c2_c3_c4_c5_angle_degrees": -60, "relative_energy_kcal_per_mol": 0.2}
{"c2_c3_c4_c5_angle_degrees": 0, "relative_energy_kcal_per_mol": 5.2}
{"c2_c3_c4_c5_angle_degrees": 60, "relative_energy_kcal_per_mol": 0.0}
{"c2_c3_c4_c5_angle_degrees": 120, "relative_energy_kcal_per_mol": 6.7}
{"c2_c3_c4_c5_angle_degrees": 180, "relative_energy_kcal_per_mol": 1.1}